# Computed conformers of O=[N+]([O-])[C@H]1C[C@@]1(C#Cc1ccccn1)[C@H](CO)OC(F)(F)F (gas phase, atoms numbered as in the SMILES, hydrogens last, from a machine-learned potential, ±0.1 kcal/mol)

conformer: shape | energy above the lowest (kcal/mol)
- 1: O1-N2-C4-C5 166°; C5-C6-C15-C16 -90°; C6-C15-C16-O17 58°; C15-C16-O17-H33 -82°; C6-C15-O18-C19 -137° | 0.00
- 2: O1-N2-C4-C5 156°; C5-C6-C15-C16 -72°; C6-C15-C16-O17 -60°; C15-C16-O17-H33 -56°; C6-C15-O18-C19 -98° | 0.53
- 3: O1-N2-C4-C5 -14°; C5-C6-C15-C16 -94°; C6-C15-C16-O17 -84°; C15-C16-O17-H33 77°; C6-C15-O18-C19 -155° | 1.36
- 4: O1-N2-C4-C5 34°; C5-C6-C15-C16 163°; C6-C15-C16-O17 -42°; C15-C16-O17-H33 -50°; C6-C15-O18-C19 -126°; hydrogen bond O17-H···O3 2.03 Å | 2.13
- 5: O1-N2-C4-C5 -155°; C5-C6-C15-C16 150°; C6-C15-C16-O17 168°; C15-C16-O17-H33 167°; C6-C15-O18-C19 -114° | 3.63